Computed conformers (isolated molecules, atoms numbered as in the SMILES, hydrogens last, from a machine-learned potential, ±0.4 kJ/mol)

O=C[C@@H]1C=C[C@@H](Cl)C=C1:

conformer: shape; relative energy (kJ/mol)
- 1: O1-C2-C3-C4 -119°; 0.0
- 2: O1-C2-C3-C4 -6°; 2.0

O=C[C@@H]1C=C[C@H](O)C=C1:

conformer: shape | relative energy (kJ/mol)
- 1: O1-C2-C3-C4 -119°; C5-C6-O7-H15 -64° | 0.0
- 2: O1-C2-C3-C4 -4°; C5-C6-O7-H15 -61° | 2.0
- 3: O1-C2-C3-C4 -119°; C5-C6-O7-H15 69° | 7.1

O=C[C@@H]1C=C[C@@H](c2ccc([N+](=O)[O-])cc2)C=C1:

- 1: O1-C2-C3-C4 -117°; C5-C6-C7-C8 62°; C9-C10-N11-O12 0° | 0.0
- 2: O1-C2-C3-C4 130°; C5-C6-C7-C8 -115°; C9-C10-N11-O12 180° | 2.9

O=C[C@@H]1C=C[C@H](c2cccs2)C=C1:

- 1: O1-C2-C3-C4 -119°; C5-C6-C7-C8 117° | 0.0
- 2: O1-C2-C3-C4 -118°; C5-C6-C7-C8 -65° | 3.6
- 3: O1-C2-C3-C4 3°; C5-C6-C7-C8 -40° | 5.6

O=C[C@@H]1C=C[C@@H](c2cccs2)C=C1:

- 1: O1-C2-C3-C4 -117°; C5-C6-C7-C8 -119° | 0.0
- 2: O1-C2-C3-C4 -117°; C5-C6-C7-C8 61° | 2.1
- 3: O1-C2-C3-C4 -4°; C5-C6-C7-C8 -118° | 3.3
- 4: O1-C2-C3-C4 -5°; C5-C6-C7-C8 58° | 5.9

O=[N+]([O-])[C@@H]1C=C[C@H](C(F)F)C=C1:

- 1: O1-N2-C4-C5 61°; C6-C7-C8-F9 177° | 0.0
- 2: O1-N2-C4-C5 -172°; C6-C7-C8-F9 173° | 7.8